**Computed reaction thermochemistry (isolated molecules, 298.15 K, ±4 kJ/mol)**

reaction: type | reaction enthalpy (kJ/mol)
CS(=O)(=O)c1ccc2nc(C(N)=O)[nH]c2c1Cl + hydrogen chloride, Cl = CS(=O)(=O)c1ccc2nc(C(N)=O)[nH]c2c1 + chlorine, ClCl: reverse of the chlorination of the aromatic ring | 105.6
CS(=O)(=O)c1ccc2nc(C(=O)O)[nH]c2c1 + ammonia, N = CS(=O)(=O)c1ccc2nc(C(N)=O)[nH]c2c1 + water, O: reverse of the hydrolysis of the C(=O)-N bond | -24.2
Cc1nc2ccc(S(C)(=O)=O)cc2[nH]1 + formamide, NC=O = CS(=O)(=O)c1ccc2nc(C(N)=O)[nH]c2c1 + methane, C: reverse of the exchange of groups with methane | -41.9
NC(=O)c1nc2ccc(S(=O)(=O)CCl)cc2[nH]1 + hydrogen chloride, Cl = CS(=O)(=O)c1ccc2nc(C(N)=O)[nH]c2c1 + chlorine, ClCl: reverse of the chlorination of a saturated carbon | 97.7
CS(=O)(=O)c1cc2[nH]c(C(N)=O)nc2cc1Cl + hydrogen chloride, Cl = CS(=O)(=O)c1ccc2nc(C(N)=O)[nH]c2c1 + chlorine, ClCl: reverse of the chlorination of the aromatic ring | 103.6
CS(=O)(=O)c1ccc2nc(C(N)=O)[nH]c2c1[N+](=O)[O-] + water, O = CS(=O)(=O)c1ccc2nc(C(N)=O)[nH]c2c1 + nitric acid, O[N+](=O)[O-]: reverse of the nitration of the aromatic ring with nitric acid | 92.0
CS(=O)(=O)c1cc2[nH]c(C(N)=O)nc2cc1[N+](=O)[O-] + water, O = CS(=O)(=O)c1ccc2nc(C(N)=O)[nH]c2c1 + nitric acid, O[N+](=O)[O-]: reverse of the nitration of the aromatic ring with nitric acid | 94.4
C#CC1CCC(C(=O)OC)CC1Cl + hydrogen chloride, Cl = C#CC1CCC(C(=O)OC)CC1 + chlorine, ClCl: reverse of the chlorination of a saturated carbon | 129.8
acetylene, C#C + COC(=O)C1CCC(C)CC1 = C#CC1CCC(C(=O)OC)CC1 + methane, C: reverse of the exchange of groups with methane | -27.5
C#CC1CCC(C)CC1 + methyl formate, COC=O = C#CC1CCC(C(=O)OC)CC1 + methane, C: reverse of the exchange of groups with methane | -36.1
C#CC1CCC(C(=O)O)CC1 + methanol, CO = C#CC1CCC(C(=O)OC)CC1 + water, O: reverse of the hydrolysis of the C(=O)-O bond | -20.6
C#CC1CCC(Cl)(C(=O)OC)CC1 + hydrogen chloride, Cl = C#CC1CCC(C(=O)OC)CC1 + chlorine, ClCl: reverse of the chlorination of a saturated carbon | 122.7
C=CC1CCC(C(=O)OC)CC1 = C#CC1CCC(C(=O)OC)CC1 + hydrogen, [H][H]: reverse of the hydrogenation of the C#C bond to C=C | 167.9